Conformers of O=C(/C=C/c1cccs1)CC1CC1 (calculated, isolated molecules, atoms numbered as in the SMILES, hydrogens last, ±0.1 kcal/mol)

conformer: shape | energy above the lowest (kcal/mol)
1: O1-C2-C3-C4 0°; C3-C4-C5-C6 -180°; O1-C2-C10-C11 -9°; C2-C10-C11-C12 -89° | 0.00
2: O1-C2-C3-C4 2°; C3-C4-C5-C6 -179°; O1-C2-C10-C11 -108°; C2-C10-C11-C12 146° | 0.19
3: O1-C2-C3-C4 -2°; C3-C4-C5-C6 178°; O1-C2-C10-C11 -107°; C2-C10-C11-C12 -161° | 0.20
4: O1-C2-C3-C4 -178°; C3-C4-C5-C6 179°; O1-C2-C10-C11 -101°; C2-C10-C11-C12 147° | 0.34
5: O1-C2-C3-C4 179°; C3-C4-C5-C6 179°; O1-C2-C10-C11 5°; C2-C10-C11-C12 158° | 0.35